Computed forces (±0.009 eV/Å), one bond to hydrogen stretched or pressed. Atoms in the order of the SMILES, hydrogens last

molecule,bond,relaxed length (Å),length (Å),"force on H, away from its neighbour (eV/Å)",energy above the relaxed shape (eV)
CC(=O)C(=O)/C=C\CO,O9–H17,0.964,1.060,-3.400,0.183
N[C@@](O)(Cc1ccccc1)CC1CC1,C4–H19,1.089,0.957,6.430,0.369